## Geometry (calculated, isolated molecules, Å, at the energy minimum)

### O=C(O)[C@H]1[C@@H](C(F)F)NCCO[C@@H]1Cl, C7H10ClF2NO3

24
O=C(O)[C@H]1[C@@H](C(F)F)NCCO[C@@H]1Cl C7H10ClF2NO3
O -0.21 -2.16 -2.32
C 0.23 -1.58 -1.36
O 1.53 -1.58 -1.07
C -0.73 -0.84 -0.41
C -0.14 -0.32 0.90
C 0.07 -1.46 1.88
F 0.61 -0.97 3.03
F -1.12 -2.01 2.20
N 1.16 0.32 0.72
C 1.22 1.52 -0.15
C -0.10 2.08 -0.61
O -0.71 1.30 -1.63
C -1.47 0.22 -1.23
Cl -2.93 0.76 -0.30
H 1.68 -0.94 -0.32
H -1.48 -1.59 -0.15
H -0.88 0.34 1.37
H 0.73 -2.25 1.51
H 1.54 0.54 1.63
H 1.76 2.30 0.38
H 1.81 1.28 -1.04
H 0.09 3.05 -1.08
H -0.80 2.24 0.21
H -1.85 -0.24 -2.13

Rotational constants (GHz): 0.682, 0.526, 0.479

### CC(=O)O[SiH2]CC=O, C4H8O3Si

16
CC(=O)O[SiH2]CC=O C4H8O3Si
C 1.50 -1.50 -1.58
C 0.28 -1.25 -0.74
O -0.86 -1.30 -1.12
O 0.59 -0.91 0.53
Si -0.64 -0.29 1.48
C -1.29 1.28 0.67
C -0.14 2.15 0.26
O 0.48 2.01 -0.76
H 2.03 -0.56 -1.69
H 2.15 -2.21 -1.08
H 1.20 -1.88 -2.55
H 0.04 0.03 2.74
H -1.72 -1.25 1.71
H -1.84 0.96 -0.22
H -1.94 1.79 1.37
H 0.15 2.93 0.98

Rotational constants (GHz): 2.284, 1.449, 1.109

### CC(C)(CCc1ccon1)CS[C@@H]1CC[C@@H]2CCCN[C@@H]21, C17H28N2OS

49
CC(C)(CCc1ccon1)CS[C@@H]1CC[C@@H]2CCCN[C@@H]21 C17H28N2OS
C -0.86 0.03 2.18
C -2.02 0.36 1.24
C -3.14 -0.65 1.46
C -2.59 1.75 1.55
C -1.60 2.92 1.47
C -2.27 4.21 1.78
C -2.87 4.63 3.01
C -3.35 5.86 2.72
O -3.08 6.19 1.45
N -2.40 5.13 0.86
C -1.58 0.32 -0.23
S -0.93 -1.27 -0.82
C 0.85 -0.95 -0.76
C 1.40 -0.03 -1.86
C 2.88 -0.45 -2.01
C 3.08 -1.67 -1.08
C 4.08 -2.71 -1.57
C 3.54 -3.53 -2.74
C 2.16 -4.06 -2.40
N 1.28 -2.94 -2.11
C 1.67 -2.23 -0.90
H -0.52 -1.00 2.01
H -0.01 0.69 2.02
H -1.18 0.11 3.22
H -4.00 -0.43 0.83
H -3.48 -0.63 2.50
H -2.80 -1.66 1.24
H -3.42 1.95 0.86
H -3.03 1.73 2.55
H -1.16 3.00 0.48
H -0.79 2.77 2.18
H -2.92 4.10 3.94
H -3.87 6.60 3.30
H -0.82 1.07 -0.44
H -2.44 0.55 -0.86
H 1.07 -0.53 0.23
H 0.86 -0.21 -2.78
H 1.29 1.02 -1.60
H 3.57 0.35 -1.74
H 3.09 -0.72 -3.04
H 3.41 -1.31 -0.10
H 5.02 -2.22 -1.84
H 4.31 -3.40 -0.75
H 3.45 -2.90 -3.63
H 4.22 -4.35 -2.97
H 1.75 -4.62 -3.24
H 2.24 -4.76 -1.55
H 0.32 -3.25 -2.04
H 1.59 -2.86 -0.01

Rotational constants (GHz): 0.688, 0.100, 0.093

### CC(C)(CCc1ccon1)CS[C@@H]1CC[C@H]2CCCN[C@@H]21, C17H28N2OS

49
CC(C)(CCc1ccon1)CS[C@@H]1CC[C@H]2CCCN[C@@H]21 C17H28N2OS
C 2.53 1.26 2.97
C 1.37 0.32 2.64
C 1.16 -0.64 3.81
C 0.11 1.17 2.41
C -1.13 0.39 1.97
C -2.22 1.30 1.55
C -2.23 2.20 0.43
C -3.45 2.78 0.51
O -4.14 2.30 1.55
N -3.35 1.36 2.21
C 1.71 -0.52 1.40
S 1.88 0.49 -0.09
C 1.94 -0.77 -1.39
C 2.43 -0.09 -2.69
C 1.16 0.20 -3.54
C -0.01 -0.17 -2.63
C -1.33 -0.57 -3.27
C -2.26 -1.09 -2.18
C -1.60 -2.23 -1.40
N -0.34 -1.78 -0.80
C 0.58 -1.32 -1.83
H 2.31 1.83 3.87
H 2.72 1.96 2.16
H 3.45 0.69 3.15
H 0.35 -1.34 3.61
H 0.92 -0.09 4.72
H 2.07 -1.22 3.99
H 0.33 1.93 1.66
H -0.12 1.70 3.34
H -0.88 -0.24 1.11
H -1.50 -0.25 2.77
H -1.45 2.37 -0.29
H -3.96 3.52 -0.09
H 2.65 -1.05 1.58
H 0.92 -1.25 1.23
H 2.63 -1.56 -1.06
H 2.99 0.82 -2.46
H 3.11 -0.75 -3.23
H 1.15 -0.42 -4.43
H 1.11 1.24 -3.87
H -0.19 0.64 -1.92
H -1.15 -1.35 -4.02
H -1.78 0.28 -3.79
H -3.19 -1.45 -2.61
H -2.50 -0.28 -1.48
H -1.44 -3.07 -2.09
H -2.25 -2.57 -0.60
H 0.08 -2.56 -0.31
H 0.80 -2.13 -2.55

Rotational constants (GHz): 0.309, 0.248, 0.169

### C#C[C@@H](O)C(=O)Cc1ccc(C(F)(F)F)cc1, C12H9F3O2

26
C#C[C@@H](O)C(=O)Cc1ccc(C(F)(F)F)cc1 C12H9F3O2
C 3.75 -1.19 0.89
C 3.19 -0.43 0.14
C 2.48 0.48 -0.78
O 3.36 1.36 -1.42
C 1.71 -0.34 -1.82
O 1.93 -0.14 -2.99
C 0.69 -1.35 -1.33
C -0.37 -0.69 -0.48
C -1.37 0.06 -1.09
C -2.34 0.70 -0.32
C -2.29 0.59 1.06
C -3.37 1.24 1.89
F -3.82 2.37 1.33
F -2.93 1.55 3.12
F -4.42 0.43 2.04
C -1.30 -0.15 1.68
C -0.34 -0.79 0.91
H 4.27 -1.84 1.54
H 1.74 1.04 -0.20
H 3.27 1.17 -2.36
H 0.26 -1.82 -2.21
H 1.22 -2.10 -0.75
H -1.40 0.14 -2.17
H -3.11 1.28 -0.80
H -1.27 -0.23 2.76
H 0.45 -1.36 1.39

Rotational constants (GHz): 0.979, 0.212, 0.201

### CC(=O)[C@@]1(Br)C[C@@]1(NC(=O)N[C@@H]1CCSCS1)C(C)C, C13H21BrN2O2S2

41
CC(=O)[C@@]1(Br)C[C@@]1(NC(=O)N[C@@H]1CCSCS1)C(C)C C13H21BrN2O2S2
C 0.14 1.48 4.78
C 0.95 1.90 3.58
O 2.10 2.26 3.68
C 0.32 1.85 2.21
Br -1.59 2.05 2.22
C 1.06 2.40 1.04
C 0.92 0.91 1.14
N -0.02 0.27 0.28
C -0.09 0.55 -1.06
O 0.72 1.22 -1.66
N -1.19 -0.02 -1.68
C -1.18 -0.11 -3.12
C -2.60 -0.20 -3.68
C -3.37 -1.45 -3.27
S -2.69 -2.98 -3.95
C -1.04 -2.87 -3.25
S -0.08 -1.43 -3.76
C 2.13 0.06 1.50
C 1.70 -1.18 2.28
C 2.89 -0.32 0.24
H 0.83 1.30 5.60
H -0.55 2.27 5.05
H -0.45 0.59 4.56
H 0.49 2.89 0.27
H 2.03 2.81 1.27
H -0.86 -0.08 0.72
H -1.61 -0.80 -1.20
H -0.70 0.80 -3.49
H -3.14 0.67 -3.32
H -2.54 -0.15 -4.76
H -4.39 -1.40 -3.65
H -3.44 -1.54 -2.18
H -1.10 -2.91 -2.16
H -0.49 -3.74 -3.58
H 2.78 0.66 2.13
H 2.57 -1.78 2.55
H 1.19 -0.92 3.21
H 1.04 -1.80 1.68
H 2.28 -0.94 -0.41
H 3.19 0.56 -0.32
H 3.79 -0.88 0.51

Rotational constants (GHz): 0.437, 0.117, 0.104